Calculated proton affinities (gas phase, 298.15 K, ±0.5 kcal/mol)

NCC1CC(Cc2ccccc2)C(=O)O1:

ion formed: atom; proton affinity (kcal/mol)
- [NH3+]CC1CC(Cc2ccccc2)C(=O)O1: N; 226.0
- NCC1CC(Cc2ccccc2)C(=[OH+])O1: O; 209.9

O=C(O)C(CBr)c1ccco1:

- OC(=[OH+])C(CBr)c1ccco1: O; 196.6
- O=C([OH2+])C(CBr)c1ccco1: O; 177.5

NC(C(=O)O)C(=O)NCC(=O)O:

- [NH3+]C(C(=O)O)C(=O)NCC(=O)O: N; 214.9
- NC(C(=O)O)C(=[OH+])NCC(=O)O: O; 213.5